**Bonds broken and formed (computed, gas phase, 298.15 K, bond dissociation enthalpies in kcal/mol, machine-learned potential, ±0.5 kcal/mol)**

CC(=O)C(=O)C(=O)O + C -> CC(=O)C(=O)O + CC=O; broken C-C in CC(=O)C(=O)C(=O)O 70.9, C-H in C 104.7; formed C-C in CC(=O)C(=O)O 88.9, C-H in CC=O 89.1; ΔH 175.6 - 178.0 = -2.4 kcal/mol